## Calculated reaction energies (isolated molecules, 298.15 K, ±0.017 to 0.04 eV)

reaction	type	heat of reaction (eV)	ΔG (eV)
ClC1CS1 + chlorine, ClCl = ClC1SC1Cl + hydrogen chloride, Cl	chlorination of a saturated carbon	-1.156	-1.122
ClC1CS1 + water, O = OC1CS1 + hydrogen chloride, Cl	exchange of chlorine for hydroxyl	0.056	0.077
CC(=O)Nc1nc(C#N)cc(C(C)(C)C)n1 + nitric acid, O[N+](=O)[O-] = CC(=O)Nc1nc(C#N)c([N+](=O)[O-])c(C(C)(C)C)n1 + water, O	nitration of the aromatic ring with nitric acid	-0.697	-0.628
CC(=O)Nc1nc(C#N)cc(C(C)(C)C)n1 + methane, C = ethane, CC + CC(C)(C)c1cc(C#N)nc(NC=O)n1	exchange of groups with methane	0.322	0.279
COC(Cc1cccs1)(OC)S(C)(=O)=O + methane, C = COC(C)(OC)S(C)(=O)=O + 2-methylthiophene, Cc1cccs1	exchange of groups with methane	0.149	0.003
COC(Cc1cccs1)(OC)S(C)(=O)=O + chlorine, ClCl = COC(Cc1cccs1)(OCCl)S(C)(=O)=O + hydrogen chloride, Cl	chlorination of a saturated carbon	-1.260	-1.248
C=C(C)C(=O)C(=O)P(C)C + 1,3-butadiene, C=CC=C = CP(C)C(=O)C(=O)C1(C)CC=CCC1	Diels-Alder reaction with 1,3-butadiene	-1.608	-0.932
C=C(C)C(=O)C(=O)P(C)C + hydrogen, [H][H] = C=C(C)C(=O)C(O)P(C)C	hydrogenation of the C=O bond	-0.973	-0.554